## Conformers of C=C[C@H](C#N)O/C=C\COC, calculated (gas phase, atoms numbered as in the SMILES, hydrogens last, machine-learned potential, ±0.4 kJ/mol)

conformer	shape	energy above the lowest (kJ/mol)
1	C1-C2-C3-C4 -3°; C2-C3-O6-C7 -166°; C3-O6-C7-C8 -143°; C7-C8-C9-O10 124°; C8-C9-O10-C11 -72°	0.00
2	C1-C2-C3-C4 -2°; C2-C3-O6-C7 61°; C3-O6-C7-C8 -160°; C7-C8-C9-O10 132°; C8-C9-O10-C11 176°	1.69
3	C1-C2-C3-C4 -2°; C2-C3-O6-C7 -166°; C3-O6-C7-C8 -158°; C7-C8-C9-O10 -113°; C8-C9-O10-C11 72°	2.19
4	C1-C2-C3-C4 -116°; C2-C3-O6-C7 -170°; C3-O6-C7-C8 -146°; C7-C8-C9-O10 121°; C8-C9-O10-C11 -71°	2.81
5	C1-C2-C3-C4 -3°; C2-C3-O6-C7 -169°; C3-O6-C7-C8 159°; C7-C8-C9-O10 -133°; C8-C9-O10-C11 -176°	3.11